Tautomeric equilibria, calculated (isolated molecules, 298.15 K, machine-learned potential, ±0.02 eV):

tautomer A,tautomer B,ΔH (A to B) (eV),ΔG (A to B) (eV)
CCCOC(=O)C(N)CC,CCCOC(O)C(=N)CC,0.759,0.774
CCCOC(=O)C(N)CC,CC=C(N)C(O)OCCC,0.918,0.914
CCCOC(=O)C(N)CC,CCCOC(O)=C(N)CC,1.121,1.103
CCCOC(=O)C(N)CN,CCCOC(O)C(=N)CN,0.767,0.753
CCCOC(=O)C(N)CN,CCCOC(O)=C(N)CN,0.980,0.970
CCCOC(=O)C(N)CN,CCCOC(O)C(N)C=N,0.866,0.876
CCCOC(=O)C(N)CN,CCCOC(O)C(N)=CN,0.894,0.883
CCCOC(=O)C(N)N(C)C,CCCOC(O)C(=N)N(C)C,0.497,0.482
CCCOC(=O)C(N)N(C)C,CCCOC(O)=C(N)N(C)C,1.036,1.004